Calculated positions (pm) and forces (nN, ±0.014), distorted molecules. Atoms in the order of the SMILES, hydrogens last

## FC(F)[C@H](F)CCl

Energy above the relaxed shape: 14 zJ

| atom | x (pm) | y (pm) | z (pm) | Fx (nN) | Fy (nN) | Fz (nN) |
| --- | --- | --- | --- | --- | --- | --- |
| F1 | 23.5 | 240.5 | 24.9 | -0.483 | -0.621 | -1.025 |
| C2 | -33.8 | 125.2 | -21.6 | 1.453 | -1.022 | 3.560 |
| F3 | -155.1 | 115.3 | 39.1 | 0.045 | 0.072 | -0.684 |
| C4 | 53.2 | 7.6 | 32.2 | -1.393 | 0.111 | -0.075 |
| F5 | 173.6 | 14.7 | -30.7 | 0.822 | 0.112 | -0.322 |
| C6 | -7.9 | -130.1 | 10.2 | 1.051 | 0.343 | -0.083 |
| Cl7 | -44.9 | -161.6 | -159.7 | 0.020 | 0.008 | -0.523 |
| H8 | -42.6 | 125.1 | -128.4 | -0.237 | 0.400 | -0.796 |
| H9 | 68.9 | 20.4 | 140.9 | -0.216 | 0.250 | -0.716 |
| H10 | -100.4 | -138.0 | 63.0 | -0.787 | -0.073 | 0.725 |
| H11 | 62.1 | -207.5 | 43.3 | -0.277 | 0.418 | -0.065 |

## CC(=O)Cc1ccc(CC(=O)O)o1

Energy above the relaxed shape: 823 zJ

| atom | x (pm) | y (pm) | z (pm) | Fx (nN) | Fy (nN) | Fz (nN) |
| --- | --- | --- | --- | --- | --- | --- |
| C1 | 22.1 | 252.2 | 93.6 | 6.118 | -16.931 | -13.210 |
| C2 | 149.8 | 200.3 | 148.3 | 4.007 | -2.533 | 2.064 |
| O3 | 210.6 | 246.9 | 243.6 | -1.737 | 1.298 | -0.543 |
| C4 | 228.6 | 72.0 | 93.1 | -2.335 | -2.648 | -1.746 |
| C5 | 122.2 | -49.8 | 75.7 | 7.730 | 17.935 | -12.597 |
| C6 | 82.0 | -139.3 | 144.6 | -3.740 | -14.748 | 13.051 |
| C7 | -14.1 | -206.7 | 64.8 | -4.123 | -5.162 | 1.289 |
| C8 | -31.9 | -146.9 | -53.0 | -2.792 | -2.552 | 2.905 |
| C9 | -125.3 | -148.6 | -166.7 | 7.595 | -2.467 | 0.581 |
| C10 | -210.6 | -39.3 | -175.3 | -4.752 | -6.557 | -10.620 |
| O11 | -234.5 | 41.3 | -102.6 | -1.610 | 11.743 | 10.418 |
| O12 | -299.4 | -57.8 | -285.2 | 5.031 | -3.825 | 0.052 |
| O13 | 46.0 | -49.1 | -49.2 | 9.145 | 10.156 | -0.434 |
| H14 | -52.2 | 170.3 | 67.2 | 0.835 | 1.892 | 1.841 |
| H15 | 58.1 | 263.0 | -26.8 | -1.356 | 0.312 | 4.435 |
| H16 | -1.2 | 335.0 | 122.3 | -5.062 | 14.520 | 5.858 |
| H17 | 305.5 | 41.3 | 179.5 | -2.623 | 1.342 | -3.722 |
| H18 | 274.7 | 89.6 | -16.1 | -1.192 | -0.462 | 4.249 |
| H19 | 124.4 | -170.6 | 249.0 | -1.826 | 1.023 | -3.634 |
| H20 | -79.0 | -285.0 | 90.2 | -0.562 | -1.907 | 1.361 |
| H21 | -59.2 | -156.0 | -251.6 | -0.528 | -0.349 | -1.288 |
| H22 | -182.7 | -231.8 | -156.1 | -2.694 | -4.072 | -0.447 |
| H23 | -355.5 | 13.1 | -276.4 | -3.526 | 3.989 | 0.140 |

## OB(O)C=C=CC1CC1

Energy above the relaxed shape: 248 zJ

| atom | x (pm) | y (pm) | z (pm) | Fx (nN) | Fy (nN) | Fz (nN) |
| --- | --- | --- | --- | --- | --- | --- |
| O1 | 8.1 | -431.9 | 35.8 | -3.575 | 6.043 | 5.338 |
| B2 | 2.3 | -298.4 | -4.5 | -1.695 | -2.975 | 4.428 |
| O3 | 62.6 | -270.8 | -116.8 | 1.572 | 3.541 | -4.147 |
| C4 | -74.4 | -197.0 | 90.5 | 3.588 | 5.367 | -7.897 |
| C5 | -75.1 | -66.8 | 43.9 | -0.768 | -14.823 | 6.663 |
| C6 | -68.1 | 48.2 | 2.7 | -2.111 | 10.336 | -4.466 |
| C7 | 26.6 | 152.2 | 36.9 | 5.409 | 2.427 | -0.820 |
| C8 | -3.0 | 300.0 | 51.0 | -2.885 | -4.941 | -6.933 |
| C9 | 72.3 | 255.5 | -83.2 | -3.326 | -1.632 | 7.972 |
| H10 | 41.2 | -488.6 | -24.0 | 3.025 | -4.449 | -5.153 |
| H11 | 56.6 | -175.8 | -141.8 | 0.129 | -1.772 | 0.419 |
| H12 | -120.5 | -233.2 | 172.7 | -2.539 | -0.864 | 4.179 |
| H13 | -147.2 | 86.3 | -64.1 | 0.170 | -0.596 | 0.167 |
| H14 | 114.3 | 114.1 | 94.7 | -1.317 | 0.802 | -0.694 |
| H15 | 37.2 | 355.9 | 124.7 | 2.667 | 2.492 | 3.160 |
| H16 | -106.3 | 322.3 | 29.8 | -0.300 | 0.336 | 0.290 |
| H17 | 15.7 | 244.1 | -170.4 | -0.893 | 0.340 | -1.731 |
| H18 | 172.8 | 279.2 | -81.0 | 2.849 | 0.369 | -0.773 |

## O=C(S)CC(=O)CCl

Energy above the relaxed shape: 609 zJ

| atom | x (pm) | y (pm) | z (pm) | Fx (nN) | Fy (nN) | Fz (nN) |
| --- | --- | --- | --- | --- | --- | --- |
| O1 | -134.0 | -115.8 | -3.2 | 7.636 | -1.083 | -6.254 |
| C2 | -22.6 | -111.8 | -80.7 | -11.881 | 6.419 | 11.196 |
| S3 | 55.8 | -247.4 | -131.2 | 4.678 | -0.186 | -3.135 |
| C4 | 29.4 | 45.8 | -91.1 | 8.582 | -19.301 | -12.621 |
| C5 | -20.0 | 134.0 | -12.9 | -1.866 | 4.832 | 17.140 |
| O6 | -81.7 | 226.8 | -47.2 | -3.169 | 4.834 | -1.113 |
| C7 | 3.4 | 103.9 | 154.2 | -1.327 | -7.259 | -7.198 |
| Cl8 | 148.5 | -0.3 | 189.7 | -0.582 | 0.305 | -0.614 |
| H9 | -28.5 | -332.1 | -86.7 | -2.421 | -1.702 | 1.275 |
| H10 | 137.8 | 3.6 | -90.8 | -1.835 | 3.746 | -0.101 |
| H11 | -17.0 | 57.6 | -185.7 | 1.165 | 1.182 | -2.684 |
| H12 | 23.9 | 186.3 | 202.0 | 0.674 | 7.147 | 4.041 |
| H13 | -82.2 | 42.5 | 184.9 | 0.345 | 1.064 | 0.071 |

## O=C(O)C[C@H](Cl)c1ccncc1

Energy above the relaxed shape: 1344 zJ

| atom | x (pm) | y (pm) | z (pm) | Fx (nN) | Fy (nN) | Fz (nN) |
| --- | --- | --- | --- | --- | --- | --- |
| O1 | -27.5 | 275.3 | 1.3 | -1.799 | -5.846 | -7.272 |
| C2 | -64.3 | 200.8 | -104.4 | 17.723 | 1.573 | 10.290 |
| O3 | -169.2 | 221.6 | -156.2 | -12.379 | 4.634 | -4.235 |
| C4 | 29.4 | 87.7 | -188.9 | -5.811 | -0.683 | 19.698 |
| C5 | 132.0 | 24.0 | -75.7 | -7.807 | -3.798 | -6.291 |
| Cl6 | 219.5 | -95.0 | -198.6 | -0.172 | 1.275 | 2.532 |
| C7 | 43.0 | -46.8 | 26.7 | 2.638 | -2.866 | 1.027 |
| C8 | -38.1 | -165.4 | -0.8 | 0.460 | 3.565 | 9.635 |
| C9 | -91.9 | -243.0 | 105.6 | 13.814 | 24.925 | -1.287 |
| N10 | -76.5 | -181.1 | 221.1 | -4.617 | -3.604 | 8.397 |
| C11 | -19.0 | -76.6 | 271.0 | 3.966 | -2.457 | -22.781 |
| C12 | 75.0 | -16.8 | 156.5 | -12.199 | -7.980 | 2.430 |
| H13 | -198.0 | 303.3 | -102.4 | -0.519 | -1.969 | -1.440 |
| H14 | 87.3 | 131.3 | -243.6 | 8.964 | 7.880 | -11.448 |
| H15 | -50.8 | 33.7 | -212.4 | -3.362 | -5.017 | -3.135 |
| H16 | 192.3 | 100.0 | -38.5 | 2.182 | 1.364 | 0.944 |
| H17 | -15.4 | -203.8 | -84.5 | 0.897 | -4.436 | -10.592 |
| H18 | -137.9 | -316.6 | 94.9 | -11.145 | -18.503 | -1.978 |
| H19 | 5.8 | -55.5 | 358.4 | 1.684 | 2.345 | 12.877 |
| H20 | 125.2 | 59.0 | 180.0 | 7.478 | 9.601 | 2.629 |

## OB(O)[C@H]1O[C@H]1O

Energy above the relaxed shape: 545 zJ

| atom | x (pm) | y (pm) | z (pm) | Fx (nN) | Fy (nN) | Fz (nN) |
| --- | --- | --- | --- | --- | --- | --- |
| O1 | -56.0 | 154.3 | -178.2 | 13.267 | 5.900 | 6.443 |
| B2 | -60.3 | 73.5 | -85.9 | -2.366 | -7.102 | 12.335 |
| O3 | -188.7 | 24.9 | -66.9 | -1.167 | -4.551 | 3.519 |
| C4 | 56.9 | 56.5 | 50.4 | -5.418 | 3.774 | -3.335 |
| O5 | -6.5 | -38.0 | 163.8 | -1.295 | 4.880 | 0.531 |
| C6 | 100.6 | -72.3 | 88.0 | -9.139 | -0.027 | -6.059 |
| O7 | 60.8 | -174.9 | 6.8 | 2.237 | -0.735 | -1.883 |
| H8 | -96.5 | 163.5 | -249.4 | -9.419 | 1.530 | -14.630 |
| H9 | -213.2 | -44.8 | 6.2 | 2.390 | 3.627 | -3.391 |
| H10 | 96.6 | 158.2 | 84.2 | -0.315 | -3.140 | -0.055 |
| H11 | 176.9 | -76.9 | 141.5 | 11.490 | -2.167 | 6.451 |
| H12 | 71.9 | -248.5 | 64.9 | -0.263 | -1.989 | 0.071 |

## COC[C@H](O)C(C)C

Energy above the relaxed shape: 422 zJ

| atom | x (pm) | y (pm) | z (pm) | Fx (nN) | Fy (nN) | Fz (nN) |
| --- | --- | --- | --- | --- | --- | --- |
| C1 | 329.0 | 92.4 | -64.5 | -3.630 | -0.915 | -0.226 |
| O2 | 183.1 | 90.1 | -97.2 | 3.061 | -0.266 | 0.308 |
| C3 | 109.5 | 20.8 | 6.8 | -0.782 | 4.486 | -4.194 |
| C4 | -33.6 | 33.4 | -32.0 | -1.382 | -6.582 | -6.838 |
| O5 | -70.1 | 154.9 | -74.9 | 0.876 | 7.182 | -0.430 |
| C6 | -139.6 | -33.1 | 55.1 | 2.280 | 2.361 | 5.605 |
| C7 | -103.0 | -183.9 | 86.8 | 5.481 | 5.310 | -2.251 |
| C8 | -286.3 | -17.4 | 4.9 | 3.915 | 6.817 | 11.729 |
| H9 | 383.5 | 143.0 | -141.0 | -0.080 | 0.427 | -1.132 |
| H10 | 342.4 | 145.1 | 27.1 | 0.148 | 0.683 | 1.280 |
| H11 | 366.7 | -8.5 | -52.6 | -0.038 | -0.388 | -0.141 |
| H12 | 134.7 | -76.5 | 4.8 | 1.726 | -5.408 | 0.550 |
| H13 | 135.1 | 71.5 | 92.2 | 0.482 | 1.379 | 4.272 |
| H14 | -42.3 | -33.6 | -139.6 | 0.911 | 1.322 | 3.828 |
| H15 | 8.0 | 213.2 | -104.8 | -2.515 | -3.098 | 1.228 |
| H16 | -123.9 | 33.6 | 160.4 | -1.258 | -2.964 | -3.559 |
| H17 | -106.5 | -240.2 | -4.8 | 0.299 | -0.572 | -0.492 |
| H18 | 1.5 | -187.7 | 136.5 | -2.877 | -0.389 | -1.352 |
| H19 | -174.3 | -214.2 | 150.3 | -3.776 | -2.458 | 3.884 |
| H20 | -282.5 | -56.3 | -79.9 | -1.032 | -6.229 | -11.832 |
| H21 | -297.1 | 92.4 | -11.2 | -1.057 | -1.397 | 0.860 |
| H22 | -345.4 | -66.3 | 83.0 | -0.751 | 0.700 | -1.094 |

## ClC[C@H](c1ccccc1)[C@@H]1CO1

Energy above the relaxed shape: 272 zJ

| atom | x (pm) | y (pm) | z (pm) | Fx (nN) | Fy (nN) | Fz (nN) |
| --- | --- | --- | --- | --- | --- | --- |
| Cl1 | 343.2 | -211.6 | -6.2 | -0.871 | 1.903 | -0.430 |
| C2 | 233.7 | -62.0 | -29.8 | -5.943 | -12.975 | -3.669 |
| C3 | 83.1 | -107.5 | 5.1 | 1.095 | 0.327 | -3.035 |
| C4 | -5.1 | 3.2 | -49.3 | -3.156 | -1.161 | 0.703 |
| C5 | -119.8 | -29.2 | -131.4 | 4.460 | 0.623 | 1.630 |
| C6 | -199.5 | 72.6 | -172.3 | -4.596 | -1.640 | -2.416 |
| C7 | -184.0 | 199.6 | -125.2 | -0.836 | 4.617 | -1.482 |
| C8 | -76.5 | 236.0 | -44.4 | -1.967 | -2.425 | -1.229 |
| C9 | 6.0 | 134.2 | -1.4 | 0.735 | -0.499 | -0.773 |
| C10 | 66.1 | -143.5 | 150.1 | -2.193 | 0.981 | -0.984 |
| C11 | -54.9 | -97.2 | 231.9 | 2.501 | 3.739 | -9.833 |
| O12 | 71.1 | -35.1 | 238.3 | 1.544 | 0.709 | 1.787 |
| H13 | 257.7 | 0.8 | 34.9 | 4.149 | 8.939 | 8.659 |
| H14 | 238.1 | -31.5 | -127.8 | 0.621 | 0.908 | -3.323 |
| H15 | 59.0 | -200.5 | -52.2 | 0.607 | 1.098 | 0.432 |
| H16 | -135.4 | -127.5 | -169.2 | 0.086 | -1.005 | -0.048 |
| H17 | -287.5 | 46.1 | -241.4 | 2.268 | 1.021 | 1.784 |
| H18 | -251.6 | 279.8 | -166.2 | 1.174 | -1.473 | 1.032 |
| H19 | -61.8 | 336.4 | -17.8 | 0.273 | 1.701 | 0.827 |
| H20 | 81.9 | 160.4 | 67.6 | 1.279 | -0.069 | 0.805 |
| H21 | 120.2 | -235.9 | 166.8 | -0.010 | 0.166 | 1.605 |
| H22 | -79.9 | -155.3 | 305.6 | -2.300 | -4.529 | 6.831 |
| H23 | -132.5 | -39.1 | 176.2 | 1.081 | -0.955 | 1.129 |